## Isomers, calculated (gas phase, 298.15 K)

### C5H10BNO4 (±0.5 kcal/mol)

{"isomer": "NCCC(=O)C(=O)CB(O)O", "enthalpy_above_the_lowest_of_these_kcal_per_mol": 2.0}
{"isomer": "NC/C(O)=C/C(=O)CB(O)O", "enthalpy_above_the_lowest_of_these_kcal_per_mol": 0.0}

### C9H13OP (±0.2 kcal/mol)

{"isomer": "CC#C/C=C\\C(=O)CP(C)C", "enthalpy_above_the_lowest_of_these_kcal_per_mol": 0.7}
{"isomer": "CC#C/C=C/C(=O)CP(C)C", "enthalpy_above_the_lowest_of_these_kcal_per_mol": 0.0}

### C11H15N3O5S2 (±0.3 kcal/mol)

{"isomer": "O=C(OCCC[C@@H]1SCC[C@H](C(=O)O)S1)c1nnc(O)[nH]1", "enthalpy_above_the_lowest_of_these_kcal_per_mol": 1.2}
{"isomer": "O=C(OCCC[C@@H]1SCC[C@@H](C(=O)O)S1)c1nnc(O)[nH]1", "enthalpy_above_the_lowest_of_these_kcal_per_mol": 0.0}

### C4H7B (±0.2 kcal/mol)

{"isomer": "BCCC#C", "enthalpy_above_the_lowest_of_these_kcal_per_mol": 25.4}
{"isomer": "BCC#CC", "enthalpy_above_the_lowest_of_these_kcal_per_mol": 19.6}
{"isomer": "C#CCBC", "enthalpy_above_the_lowest_of_these_kcal_per_mol": 11.2}
{"isomer": "CBC#CC", "enthalpy_above_the_lowest_of_these_kcal_per_mol": 0.0}